**Dog cut from silver chloride, Ag30Cl30, calculated**

Root-mean-square spreads of the atoms along three axes (Å): as cut 6.9 × 3.2 × 2.0, relaxed 4.4 × 2.9 × 2.1

Energy released: 14.9 eV, ±2%

As cut (Å):
Cl -10.77 -0.04 2.68
Cl -8.07 -2.71 -8.09
Ag -8.08 -2.70 -5.43
Cl -8.12 -2.69 -2.68
Ag -8.08 -2.72 -0.01
Ag -8.11 0.01 -8.08
Cl -8.07 -0.00 -5.38
Ag -8.11 -0.01 -2.73
Cl -8.06 0.00 0.00
Cl -8.13 2.72 -8.10
Ag -8.09 2.72 -5.42
Cl -8.13 2.69 -2.69
Ag -8.07 2.70 -0.04
Cl -5.40 -2.70 0.02
Cl -5.44 0.02 -2.68
Ag -5.42 0.02 0.01
Ag -5.39 2.68 -2.68
Cl -5.40 2.70 0.07
Ag -2.71 -2.67 -0.00
Ag -2.70 -0.03 -2.68
Cl -2.65 -0.02 -0.05
Cl -2.73 2.69 -2.72
Ag -2.69 2.69 0.00
Cl 0.02 -2.71 0.01
Cl 0.03 0.03 -2.69
Ag 0.00 -0.01 0.01
Ag 0.01 2.70 -2.69
Cl 0.01 2.74 -0.00
Ag 2.68 -2.70 -0.02
Ag 2.69 0.04 -2.70
Cl 2.69 0.01 -0.04
Cl 2.71 2.70 -2.68
Ag 2.70 2.68 0.00
Cl 5.39 -2.69 -5.42
Ag 5.41 -2.71 -2.69
Cl 5.42 -2.73 0.02
Cl 5.39 0.02 -2.72
Ag 5.39 -0.00 0.01
Ag 5.39 2.70 -8.07
Cl 5.43 2.72 -5.38
Ag 5.39 2.70 -2.68
Cl 5.40 2.71 0.00
Cl 8.11 -2.72 -8.10
Ag 8.07 -2.71 -5.41
Cl 8.11 -2.68 -2.74
Ag 8.09 -2.69 -0.01
Ag 8.12 0.03 -8.11
Cl 8.11 0.01 -5.38
Ag 8.12 0.00 -2.71
Cl 8.11 -0.00 0.00
Ag 8.07 -0.00 2.70
Cl 8.12 2.65 -8.09
Ag 8.12 2.71 -5.42
Cl 8.16 2.72 -2.71
Ag 8.10 2.69 0.05
Ag 10.80 -0.02 0.02
Cl 10.77 -0.01 2.69
Ag 10.81 0.03 5.39
Ag 13.49 0.00 2.70
Cl 13.49 0.02 5.38

Relaxed (Å):
Cl (-7.97, 0.19, -3.31); Cl (-0.57, -2.89, -7.08); Ag (-2.26, -2.88, -5.36); Cl (-3.75, -3.80, -3.63); Ag (-3.76, -2.94, -1.44); Ag (-0.41, -0.56, -6.68); Cl (-4.43, -1.05, -6.16); Ag (-4.80, -1.28, -3.73); Cl (-6.14, -0.63, -1.75); Cl (-0.68, 1.77, -6.06); Ag (-2.97, 0.84, -5.79); Cl (-4.32, 2.84, -4.73); Ag (-6.15, 1.43, -4.22); Cl (-3.91, -2.20, 0.81); Cl (-2.29, -0.17, -2.81); Ag (-4.38, 0.08, 0.30); Ag (-3.70, 2.10, -2.43); Cl (-4.22, 2.44, -0.03); Ag (-1.67, -0.98, -0.51); Ag (-0.30, 1.54, -3.49); Cl (-1.13, 0.28, 1.70); Cl (-1.24, 3.54, -2.03); Ag (-1.57, 2.12, 0.06); Cl (-0.29, -3.17, -0.06); Cl (0.99, 0.64, -1.28); Ag (1.22, 1.40, 1.31); Ag (1.03, 4.19, -1.44); Cl (0.74, 3.89, 1.39); Ag (1.00, -1.70, 1.34); Ag (3.13, 2.09, -1.30); Cl (2.86, -0.40, 2.16); Cl (3.44, 4.55, -1.43); Ag (3.12, 3.58, 1.27); Cl (0.97, -1.55, -4.10); Ag (1.39, -2.01, -1.60); Cl (3.51, -3.45, -1.86); Cl (4.59, 0.09, -1.68); Ag (3.76, -1.79, 0.16); Ag (2.25, 1.27, -6.36); Cl (2.23, 2.56, -4.28); Ag (4.62, 2.75, -3.86); Cl (5.24, 2.48, 1.28); Cl (4.29, -3.61, -6.73); Ag (2.57, -2.92, -5.26); Cl (7.89, -1.69, -2.65); Ag (5.73, -2.63, -2.28); Ag (3.47, -1.56, -7.65); Cl (4.92, 0.24, -5.54); Ag (6.77, 0.21, -3.77); Cl (6.20, -2.13, 0.92); Ag (5.79, -0.13, 2.42); Cl (2.15, 0.22, -8.50); Ag (3.16, -0.30, -3.85); Cl (6.96, 2.79, -3.32); Ag (6.38, 2.48, -0.93); Ag (7.57, -0.45, -0.36); Cl (8.69, 1.65, 0.18); Ag (6.53, 1.11, 4.64); Ag (8.12, 2.11, 2.48); Cl (8.09, 2.98, 4.71)

---

**Giraffe cut from zinc oxide, Zn20O20, heated, 1.5 ps at each temperature**

temperature (K)  bonds left from before heating  pieces  outcome
300              98%                             1       bends but holds
700              90%                             1       bends but holds
1100             86%                             2       loses a piece
1600             83%                             2       loses a piece
2200             77%                             2       loses a piece

Pieces at the end of 1100 K: Zn19O20 and Zn

---

**Rocket cut from zinc oxide, Zn12O12, heated, 1.5 ps at each temperature**

| temperature (K) | bonds left from before heating | pieces | outcome |
| --- | --- | --- | --- |
| 300 | 100% | 1 | bends but holds |
| 700 | 94% | 1 | bends but holds |
| 1100 | 78% | 1 | rearranges |
| 1600 | 75% | 1 | rearranges |
| 2200 | 53% | 1 | loses its order and draws into a ball |

Relaxed (Å):
Zn -0.87 -5.23 -1.49
Zn -1.83 0.41 1.87
Zn -1.72 1.07 4.58
O -1.48 -4.04 -0.32
O -0.74 -1.32 1.71
O -0.01 0.09 4.32
O -0.75 1.20 0.49
O -2.89 0.94 3.23
O -0.83 1.52 6.16
Zn -0.61 -2.58 0.25
Zn 0.06 -1.64 3.37
Zn 2.10 -1.75 5.67
Zn 0.67 -0.12 0.73
Zn 2.02 0.08 3.79
Zn 0.69 0.41 6.28
Zn -0.99 1.76 -1.20
O 0.83 -1.52 -0.59
O 1.82 -2.04 3.85
O 1.16 -1.27 7.20
O 2.09 0.48 1.92
O 2.53 0.21 5.62
Zn 0.82 -1.12 -2.32
O 0.56 -0.33 -3.89
Zn -0.38 1.11 -3.33

---

**Skateboard cut from silicon, H60Si53, heated, 1.5 ps at each temperature**

| temperature (K) | bonds left from before heating | pieces | outcome |
| --- | --- | --- | --- |
| 300 | 100% | 1 | holds its shape |
| 700 | 100% | 1 | holds its shape |
| 1100 | 100% | 1 | holds its shape |
| 1600 | 100% | 1 | holds its shape |
| 2200 | 98% | 1 | holds its shape |